Bond lengths and angles (computed, gas phase, atoms numbered as in the SMILES, hydrogens last)

**FC(F)[C@H]1C[C@@H](/N=C/c2ccsc2)[C@H](OC(F)(F)F)CN1**

bond	length (Å)
F1-C2	1.363
C2-F3	1.356
C2-C4	1.508
C4-C5	1.521
C5-C6	1.525
C6-N7	1.446
N7=C8	1.273
C8-C9	1.457
C9:C10	1.427
C10:C11	1.362
C11:S12	1.716
S12:C13	1.705
C6-C14	1.520
C14-O15	1.443
O15-C16	1.336
C16-F17	1.335
C16-F18	1.322
C16-F19	1.342
C14-C20	1.517
C20-N21	1.455
N21-C4	1.454
C13:C9	1.372

angle	value (degrees)
F1-C2-F3	107.0
F1-C2-C4	109.6
F3-C2-C4	110.1
C2-C4-C5	110.3
C2-C4-N21	108.0
C5-C4-N21	109.1
C4-C5-C6	111.3
C5-C6-N7	109.6
C5-C6-C14	109.5
N7-C6-C14	109.2
C6-N7-C8	116.9
N7-C8-C9	121.9
C8-C9-C10	124.9
C8-C9-C13	122.9

**FC(F)[C@H]1C[C@@H](S)CN1**

bond	length (Å)
F1-C2	1.361
C2-F3	1.360
C2-C4	1.506
C4-C5	1.543
C5-C6	1.538
C6-S7	1.819
C6-C8	1.523
C8-N9	1.459
N9-C4	1.462

angle	value (degrees)
F1-C2-F3	106.9
F1-C2-C4	109.6
F3-C2-C4	109.9
C2-C4-C5	112.9
C2-C4-N9	109.1
C5-C4-N9	104.6
C4-C5-C6	104.8
C5-C6-S7	113.7
C5-C6-C8	102.1
S7-C6-C8	111.7
C6-C8-N9	101.1
C8-N9-C4	106.4

**FC(F)[C@H]1C[C@H](S)NCN1**

bond	length (Å)
F1-C2	1.362
C2-F3	1.357
C2-C4	1.507
C4-C5	1.523
C5-C6	1.531
C6-S7	1.826
C6-N8	1.456
N8-C9	1.445
C9-N10	1.464
N10-C4	1.456

angle	value (degrees)
F1-C2-F3	107.0
F1-C2-C4	109.7
F3-C2-C4	110.2
C2-C4-C5	110.2
C2-C4-N10	108.0
C5-C4-N10	108.7
C4-C5-C6	111.3
C5-C6-S7	108.1
C5-C6-N8	113.4
S7-C6-N8	111.0
C6-N8-C9	112.8
N8-C9-N10	111.9
C9-N10-C4	110.7

**FC(F)[C@H]1C[C@@H](S)NCN1**

bond	length (Å)
F1-C2	1.363
C2-F3	1.357
C2-C4	1.509
C4-C5	1.530
C5-C6	1.522
C6-S7	1.806
C6-N8	1.454
N8-C9	1.463
C9-N10	1.446
N10-C4	1.458

angle	value (degrees)
F1-C2-F3	107.0
F1-C2-C4	110.0
F3-C2-C4	110.2
C2-C4-C5	112.6
C2-C4-N10	108.1
C5-C4-N10	113.1
C4-C5-C6	109.0
C5-C6-S7	113.2
C5-C6-N8	108.7
S7-C6-N8	110.6
C6-N8-C9	111.0
N8-C9-N10	111.3
C9-N10-C4	110.2